Bond strengths, computed (gas phase, 298.15 K, ±0.03 eV)

C=C(COC=CCN)Oc1ccccc1

bond	radicals formed	bond dissociation enthalpy (eV)
C-O	[CH2]C(=C)Oc1ccccc1 + NCC=C[O]	2.145
C-N	[CH2]C=COCC(=C)Oc1ccccc1 + amino radical ([NH2])	3.016
C-O	C=C([O])COC=CCN + phenyl radical ([c]1ccccc1)	3.339
C-O	C=[C]COC=CCN + phenoxy radical ([O]c1ccccc1)	3.435
C-H	C=C(COC=C[CH]N)Oc1ccccc1 + hydrogen atom ([H])	3.445
C-H	C=C([CH]OC=CCN)Oc1ccccc1 + hydrogen atom ([H])	3.726
C-C	[CH]=COCC(=C)Oc1ccccc1 + [CH2]N	4.083
C-C	C=[C]Oc1ccccc1 + [CH2]OC=CCN	4.226
N-H	C=C(COC=CC[NH])Oc1ccccc1 + hydrogen atom ([H])	4.307
C-O	C=C(C[O])Oc1ccccc1 + [CH]=CCN	4.369
C-H	C=C(CO[C]=CCN)Oc1ccccc1 + hydrogen atom ([H])	4.679
C-H	C=C(COC=[C]CN)Oc1ccccc1 + hydrogen atom ([H])	4.807
C-H	C=C(COC=CCN)Oc1c[c]ccc1 + hydrogen atom ([H])	4.892
C-H	C=C(COC=CCN)Oc1cc[c]cc1 + hydrogen atom ([H])	4.918
C-H	C=C(COC=CCN)Oc1[c]cccc1 + hydrogen atom ([H])	4.966
C-H	[CH]=C(COC=CCN)Oc1ccccc1 + hydrogen atom ([H])	4.968

CCCNC(=O)c1cccc(C(C)(C)C)c1

bond	radicals formed	bond dissociation enthalpy (eV)
C-C	CCCNC(=O)c1cccc([C](C)C)c1 + methyl radical ([CH3])	3.298
C-C	ethyl radical ([CH2]C) + [CH2]NC(=O)c1cccc(C(C)(C)C)c1	3.571
C-C	methyl radical ([CH3]) + [CH2]CNC(=O)c1cccc(C(C)(C)C)c1	3.925
C-H	CC[CH]NC(=O)c1cccc(C(C)(C)C)c1 + hydrogen atom ([H])	4.028
C-N	[CH2]CC + CC(C)(C)c1cccc(C([NH])=O)c1	4.100
C-N	CCC[NH] + CC(C)(C)c1cccc([C]=O)c1	4.169
C-C	CCCNC(=O)c1c[c]ccc1 + tert-butyl radical (C[C](C)C)	4.284
C-H	C[CH]CNC(=O)c1cccc(C(C)(C)C)c1 + hydrogen atom ([H])	4.296
C-C	CCCN[C]=O + CC(C)(C)c1c[c]ccc1	4.385
C-H	[CH2]CCNC(=O)c1cccc(C(C)(C)C)c1 + hydrogen atom ([H])	4.391
C-H	[CH2]C(C)(C)c1cccc(C(=O)NCCC)c1 + hydrogen atom ([H])	4.423
N-H	CCC[N]C(=O)c1cccc(C(C)(C)C)c1 + hydrogen atom ([H])	4.582
C-H	CCCNC(=O)c1[c]c(C(C)(C)C)ccc1 + hydrogen atom ([H])	4.741
C-H	CCCNC(=O)c1[c]ccc(C(C)(C)C)c1 + hydrogen atom ([H])	4.807
C-H	CCCNC(=O)c1cc[c]c(C(C)(C)C)c1 + hydrogen atom ([H])	4.836
C-H	CCCNC(=O)c1c[c]cc(C(C)(C)C)c1 + hydrogen atom ([H])	4.876

C=CC(CC(C=C)S(C)(=O)=O)[Si](C)(C)C

bond	radicals formed	bond dissociation enthalpy (eV)
C-S	C=C[CH]CC(C=C)[Si](C)(C)C + C[S](=O)=O	2.611
C-S	C=CC(CC(C=C)[Si](C)(C)C)[S](=O)=O + methyl radical ([CH3])	3.105
C-C	C=C[CH][Si](C)(C)C + [CH2]C(C=C)S(C)(=O)=O	3.253
C-C	[CH2]C(C=C)[Si](C)(C)C + C=C[CH]S(C)(=O)=O	3.330
C-Si	C=C[CH]CC(C=C)S(C)(=O)=O + C[Si](C)C	3.334
C-H	C=C[C](CC(C=C)S(C)(=O)=O)[Si](C)(C)C + hydrogen atom ([H])	3.722
C-H	C=C[C](CC(C=C)[Si](C)(C)C)S(C)(=O)=O + hydrogen atom ([H])	3.754
C-Si	C=CC(CC(C=C)S(C)(=O)=O)[Si](C)C + methyl radical ([CH3])	4.019
C-H	C=CC([CH]C(C=C)S(C)(=O)=O)[Si](C)(C)C + hydrogen atom ([H])	4.213
C-C	vinyl radical ([CH]=C) + C=CC(C[CH][Si](C)(C)C)S(C)(=O)=O	4.299
C-H	[CH2][Si](C)(C)C(C=C)CC(C=C)S(C)(=O)=O + hydrogen atom ([H])	4.383
C-C	C=CC(C[CH]S(C)(=O)=O)[Si](C)(C)C + vinyl radical ([CH]=C)	4.450
C-H	[CH2]S(=O)(=O)C(C=C)CC(C=C)[Si](C)(C)C + hydrogen atom ([H])	4.541
C-H	C=[C]C(CC(C=C)S(C)(=O)=O)[Si](C)(C)C + hydrogen atom ([H])	4.641
C-H	C=[C]C(CC(C=C)[Si](C)(C)C)S(C)(=O)=O + hydrogen atom ([H])	4.774
C-H	[CH]=CC(CC(C=C)S(C)(=O)=O)[Si](C)(C)C + hydrogen atom ([H])	4.825
C-H	[CH]=CC(CC(C=C)[Si](C)(C)C)S(C)(=O)=O + hydrogen atom ([H])	4.842

O=C1CC(Cl)CN1Cl

bond	radicals formed	bond dissociation enthalpy (eV)
Cl-N	O=C1CC(Cl)C[N]1 + chlorine atom ([Cl])	2.744
C-Cl	O=C1C[CH]CN1Cl + chlorine atom ([Cl])	3.555
C-H	O=C1CC(Cl)[CH]N1Cl + hydrogen atom ([H])	4.008
C-H	O=C1[CH]C(Cl)CN1Cl + hydrogen atom ([H])	4.160
C-H	O=C1C[C](Cl)CN1Cl + hydrogen atom ([H])	4.184

Cc1cccc(C(=O)OC[N+](=O)[O-])c1

bond	radicals formed	bond dissociation enthalpy (eV)
C-N	[CH2]OC(=O)c1cccc(C)c1 + O=[N+][O-]	2.538
C-O	Cc1cccc(C([O])=O)c1 + [CH2][N+](=O)[O-]	3.785
C-H	[CH2]c1cccc(C(=O)OC[N+](=O)[O-])c1 + hydrogen atom ([H])	3.913
C-O	Cc1cccc([C]=O)c1 + [O]C[N+](=O)[O-]	4.305
C-H	Cc1cccc(C(=O)O[CH][N+](=O)[O-])c1 + hydrogen atom ([H])	4.326
C-C	methyl radical ([CH3]) + O=C(OC[N+](=O)[O-])c1c[c]ccc1	4.512
C-C	Cc1c[c]ccc1 + O=[C]OC[N+](=O)[O-]	4.829
C-H	Cc1[c]ccc(C(=O)OC[N+](=O)[O-])c1 + hydrogen atom ([H])	4.889
C-H	Cc1c[c]cc(C(=O)OC[N+](=O)[O-])c1 + hydrogen atom ([H])	4.904
C-H	Cc1cc[c]c(C(=O)OC[N+](=O)[O-])c1 + hydrogen atom ([H])	4.948
C-H	Cc1[c]c(C(=O)OC[N+](=O)[O-])ccc1 + hydrogen atom ([H])	4.978

CC(=O)N=Cc1ccc(N)cc1

bond	radicals formed	bond dissociation enthalpy (eV)
C-C	methyl radical ([CH3]) + Nc1ccc(C=N[C]=O)cc1	2.944
C-N	acetyl radical (C[C]=O) + [N]=Cc1ccc(N)cc1	3.428
N-H	CC(=O)N=Cc1ccc([NH])cc1 + hydrogen atom ([H])	3.966
C-H	[CH2]C(=O)N=Cc1ccc(N)cc1 + hydrogen atom ([H])	4.194
C-H	CC(=O)N=[C]c1ccc(N)cc1 + hydrogen atom ([H])	4.313
C-N	CC(=O)N=Cc1cc[c]cc1 + amino radical ([NH2])	4.595
C-C	[CH]=NC(C)=O + Nc1cc[c]cc1	4.803
C-H	CC(=O)N=Cc1c[c]c(N)cc1 + hydrogen atom ([H])	4.913
C-H	CC(=O)N=Cc1[c]cc(N)cc1 + hydrogen atom ([H])	4.940